**Bonds broken and formed, computed (isolated molecules, 298.15 K, bond dissociation enthalpies in kJ/mol, ±1.9 kJ/mol)**

Clc1cnc[nH]1 + chlorine, ClCl → Clc1cnc(Cl)[nH]1 + hydrogen chloride, Cl; broken C-H in Clc1cnc[nH]1 488.0, Cl-Cl in chlorine, ClCl 242.0; formed C-Cl in Clc1cnc(Cl)[nH]1 411.5, H-Cl in hydrogen chloride, Cl 431.1; ΔH 730.0 - 842.6 = -112.6 kJ/mol